# Proton affinities, computed (isolated molecules, 298.15 K, machine-learned potential, ±2 kJ/mol)

## CSCNC(=O)NCBr

ion formed	atom	proton affinity (kJ/mol)
CSCNC(=[OH+])NCBr	O	902.3
C[SH+]CNC(=O)NCBr	S	853.0

## NCC=S

ion formed	atom	proton affinity (kJ/mol)
[NH3+]CC=S	N	897.1

## N=C=NCCO

ion formed	atom	proton affinity (kJ/mol)
[NH2+]=C=NCCO	N	887.8
N=C=[NH+]CCO	N	870.6

## CC(=O)C(=O)C[N+](=O)[O-]

ion formed	atom	proton affinity (kJ/mol)
CC(=O)C(=[OH+])C[N+](=O)[O-]	O	742.3

## C=CCCCCCCN

ion formed	atom	proton affinity (kJ/mol)
C=CCCCCCC[NH3+]	N	950.0

## CON1CCOC(OC(C)=O)C1

ion formed	atom	proton affinity (kJ/mol)
CO[NH+]1CCOC(OC(C)=O)C1	N	920.7
CON1CCOC(OC(C)=[OH+])C1	O	859.4
CON1CC[OH+]C(OC(C)=O)C1	O	847.0